Calculated deprotonation enthalpies of CN(C)CCC(C=O)CC(C)(C)C (isolated molecules, 298.15 K, from a machine-learned potential, ±2 kJ/mol)

ion formed,atom,deprotonation enthalpy (kJ/mol)
CN(C)CC[C-](C=O)CC(C)(C)C,C,1505.1